Calculated positions (bohr), relaxed molecules. Atoms in the order of the SMILES, hydrogens last

| atom | x (bohr) | y (bohr) | z (bohr) |
| --- | --- | --- | --- |
| C1 | 1.827 | 2.945 | 2.394 |
| C2 | 0.723 | 0.386 | 1.801 |
| C3 | 2.659 | -1.627 | 1.113 |
| S4 | 4.637 | -0.879 | -1.581 |
| O5 | -0.987 | 0.751 | -0.305 |
| C6 | -2.759 | -1.017 | -0.620 |
| O7 | -3.139 | -2.767 | 0.782 |
| C8 | -4.266 | -0.542 | -2.996 |
| Cl9 | -2.316 | -1.042 | -5.693 |
| H10 | 3.119 | 2.783 | 3.988 |
| H11 | 0.332 | 4.264 | 2.894 |
| H12 | 2.864 | 3.677 | 0.779 |
| H13 | -0.388 | -0.325 | 3.385 |
| H14 | 3.955 | -1.865 | 2.697 |
| H15 | 1.716 | -3.424 | 0.801 |
| H16 | 2.775 | -0.845 | -3.293 |
| H17 | -4.931 | 1.397 | -3.066 |
| H18 | -5.820 | -1.870 | -3.081 |

SMILES: C[C@H](CS)OC(=O)CCl


| atom | x (bohr) | y (bohr) | z (bohr) |
| --- | --- | --- | --- |
| O1 | -0.476 | -2.251 | 5.072 |
| C2 | -0.971 | -2.091 | 2.855 |
| O3 | -0.503 | -3.992 | 1.233 |
| C4 | -1.260 | -3.261 | -1.281 |
| C5 | -1.356 | -0.374 | -1.280 |
| C6 | 1.136 | 0.876 | -1.913 |
| C7 | 2.786 | -0.035 | -4.032 |
| C8 | 3.631 | -0.362 | -1.335 |
| C9 | -2.143 | 0.113 | 1.475 |
| B10 | -1.587 | 2.768 | 2.754 |
| O11 | -2.065 | 4.890 | 1.373 |
| O12 | -0.758 | 2.956 | 5.160 |
| H13 | 0.108 | -4.075 | -2.576 |
| H14 | -3.113 | -4.078 | -1.654 |
| H15 | -2.795 | 0.288 | -2.595 |
| H16 | 1.084 | 2.902 | -1.672 |
| H17 | 2.221 | -1.711 | -5.052 |
| H18 | 3.721 | 1.372 | -5.172 |
| H19 | 3.616 | -2.251 | -0.563 |
| H20 | 5.146 | 0.821 | -0.655 |
| H21 | -4.191 | -0.187 | 1.640 |
| H22 | -1.738 | 6.392 | 2.337 |
| H23 | -0.494 | 1.291 | 5.877 |

SMILES: O=C1OC[C@H](C2CC2)[C@@H]1B(O)O


| atom | x (bohr) | y (bohr) | z (bohr) |
| --- | --- | --- | --- |
| C1 | -1.859 | -5.466 | -3.603 |
| C2 | -2.598 | -4.469 | -1.006 |
| C3 | -0.290 | -3.771 | 0.545 |
| S4 | -1.022 | -2.548 | 3.670 |
| S5 | -2.917 | 0.719 | 2.960 |
| C6 | -0.443 | 3.095 | 3.065 |
| C7 | 1.573 | 2.918 | 1.018 |
| C8 | 0.464 | 3.182 | -1.621 |
| C9 | 3.582 | 4.928 | 1.495 |
| H10 | -0.792 | -4.053 | -4.658 |
| H11 | -0.685 | -7.150 | -3.444 |
| H12 | -3.522 | -5.955 | -4.711 |
| H13 | -3.694 | -5.883 | 0.022 |
| H14 | -3.797 | -2.805 | -1.201 |
| H15 | 0.865 | -5.439 | 0.936 |
| H16 | 0.891 | -2.411 | -0.455 |
| H17 | 0.415 | 3.023 | 4.936 |
| H18 | -1.472 | 4.883 | 2.906 |
| H19 | 2.469 | 1.063 | 1.197 |
| H20 | -0.985 | 1.766 | -1.979 |
| H21 | -0.399 | 5.043 | -1.854 |
| H22 | 1.932 | 2.987 | -3.053 |
| H23 | 4.443 | 4.702 | 3.353 |
| H24 | 2.756 | 6.816 | 1.401 |
| H25 | 5.075 | 4.823 | 0.080 |

SMILES: CCCSSCC(C)C